Reaction enthalpies from bond strengths, calculated (isolated molecules, 298.15 K, bond dissociation enthalpies in kJ/mol, ±2 kJ/mol)

NC(=O)c1ccc(S)[nH]1 + O (water) -> NO (hydroxylamine) + O=Cc1ccc(S)[nH]1: ΔH 261 kJ/mol
  broken: N-C in NC(=O)c1ccc(S)[nH]1 417, O-H in O (water) 496
  formed: N-O in NO (hydroxylamine) 266, C-H in O=Cc1ccc(S)[nH]1 386